**Bond dissociation enthalpies (computed, gas phase, 298.15 K, ±0.4 kcal/mol)**

CC#CC=CN:

{"bond": "C-C", "radicals_formed": "methyl radical ([CH3]) + [C]#CC=CN", "bond_dissociation_enthalpy_kcal_per_mol": 111.0}
{"bond": "C-C", "radicals_formed": "[C]#CC + [CH]=CN", "bond_dissociation_enthalpy_kcal_per_mol": 142.3}
{"bond": "C-N", "radicals_formed": "[CH]=CC#CC + amino radical ([NH2])", "bond_dissociation_enthalpy_kcal_per_mol": 107.5}
{"bond": "C-H", "radicals_formed": "[CH2]C#CC=CN + hydrogen atom ([H])", "bond_dissociation_enthalpy_kcal_per_mol": 86.2}
{"bond": "C-H", "radicals_formed": "CC#C[C]=CN + hydrogen atom ([H])", "bond_dissociation_enthalpy_kcal_per_mol": 105.1}
{"bond": "C-H", "radicals_formed": "CC#CC=[C]N + hydrogen atom ([H])", "bond_dissociation_enthalpy_kcal_per_mol": 110.2}
{"bond": "N-H", "radicals_formed": "CC#CC=C[NH] + hydrogen atom ([H])", "bond_dissociation_enthalpy_kcal_per_mol": 85.4}

CC#CC=CO:

{"bond": "C-C", "radicals_formed": "methyl radical ([CH3]) + [C]#CC=CO", "bond_dissociation_enthalpy_kcal_per_mol": 116.4}
{"bond": "C-C", "radicals_formed": "[C]#CC + [CH]=CO", "bond_dissociation_enthalpy_kcal_per_mol": 142.5}
{"bond": "C-O", "radicals_formed": "[CH]=CC#CC + hydroxyl radical ([OH])", "bond_dissociation_enthalpy_kcal_per_mol": 114.9}
{"bond": "C-H", "radicals_formed": "[CH2]C#CC=CO + hydrogen atom ([H])", "bond_dissociation_enthalpy_kcal_per_mol": 87.3}
{"bond": "C-H", "radicals_formed": "CC#C[C]=CO + hydrogen atom ([H])", "bond_dissociation_enthalpy_kcal_per_mol": 105.5}
{"bond": "C-H", "radicals_formed": "CC#CC=[C]O + hydrogen atom ([H])", "bond_dissociation_enthalpy_kcal_per_mol": 114.1}
{"bond": "O-H", "radicals_formed": "CC#CC=C[O] + hydrogen atom ([H])", "bond_dissociation_enthalpy_kcal_per_mol": 80.4}

CC#CC=Cc1ccccc1:

{"bond": "C-C", "radicals_formed": "methyl radical ([CH3]) + [C]#CC=Cc1ccccc1", "bond_dissociation_enthalpy_kcal_per_mol": 120.4}
{"bond": "C-C", "radicals_formed": "[C]#CC + [CH]=Cc1ccccc1", "bond_dissociation_enthalpy_kcal_per_mol": 138.3}
{"bond": "C-C", "radicals_formed": "[CH]=CC#CC + phenyl radical ([c]1ccccc1)", "bond_dissociation_enthalpy_kcal_per_mol": 118.9}
{"bond": "C-H", "radicals_formed": "[CH2]C#CC=Cc1ccccc1 + hydrogen atom ([H])", "bond_dissociation_enthalpy_kcal_per_mol": 86.0}
{"bond": "C-H", "radicals_formed": "CC#C[C]=Cc1ccccc1 + hydrogen atom ([H])", "bond_dissociation_enthalpy_kcal_per_mol": 100.1}
{"bond": "C-H", "radicals_formed": "CC#CC=[C]c1ccccc1 + hydrogen atom ([H])", "bond_dissociation_enthalpy_kcal_per_mol": 106.4}
{"bond": "C-H", "radicals_formed": "CC#CC=Cc1[c]cccc1 + hydrogen atom ([H])", "bond_dissociation_enthalpy_kcal_per_mol": 111.8}
{"bond": "C-H", "radicals_formed": "CC#CC=Cc1c[c]ccc1 + hydrogen atom ([H])", "bond_dissociation_enthalpy_kcal_per_mol": 112.6}
{"bond": "C-H", "radicals_formed": "CC#CC=Cc1cc[c]cc1 + hydrogen atom ([H])", "bond_dissociation_enthalpy_kcal_per_mol": 113.0}

CC(=O)C=CBr:

{"bond": "C-C", "radicals_formed": "methyl radical ([CH3]) + O=[C]C=CBr", "bond_dissociation_enthalpy_kcal_per_mol": 84.8}
{"bond": "C-C", "radicals_formed": "acetyl radical (C[C]=O) + [CH]=CBr", "bond_dissociation_enthalpy_kcal_per_mol": 94.1}
{"bond": "C-Br", "radicals_formed": "[CH]=CC(C)=O + bromine atom ([Br])", "bond_dissociation_enthalpy_kcal_per_mol": 79.2}
{"bond": "C-H", "radicals_formed": "[CH2]C(=O)C=CBr + hydrogen atom ([H])", "bond_dissociation_enthalpy_kcal_per_mol": 95.9}
{"bond": "C-H", "radicals_formed": "CC(=O)[C]=CBr + hydrogen atom ([H])", "bond_dissociation_enthalpy_kcal_per_mol": 109.2}
{"bond": "C-H", "radicals_formed": "CC(=O)C=[C]Br + hydrogen atom ([H])", "bond_dissociation_enthalpy_kcal_per_mol": 107.6}